**Bond dissociation enthalpy by substituent, computed (gas phase, 298.15 K, ±0.5 kcal/mol)**

substituent: molecule | product | bond dissociation enthalpy (kcal/mol)
bromo: CC(CBr)CCN | C[C](CBr)CCN + [H] | 93.5
carbamoyl: CC(CCN)CC(N)=O | C[C](CCN)CC(N)=O + [H] | 94.1
hydroxymethyl: CC(CCN)CCO | C[C](CCN)CCO + [H] | 94.2
tert-butyl: CC(CCN)CC(C)(C)C | C[C](CCN)CC(C)(C)C + [H] | 94.8
methylsulfonyl: CC(CCN)CS(C)(=O)=O | C[C](CCN)CS(C)(=O)=O + [H] | 94.9
carboxy: CC(CCN)CC(=O)O | C[C](CCN)CC(=O)O + [H] | 95.1
aminomethyl: CC(CCN)CCN | C[C](CCN)CCN + [H] | 95.1
chloro: CC(CCl)CCN | C[C](CCl)CCN + [H] | 95.2
mercapto: CC(CS)CCN | C[C](CS)CCN + [H] | 95.2
hydroxy: CC(CO)CCN | C[C](CO)CCN + [H] | 95.3
methylthio: CSCC(C)CCN | CSC[C](C)CCN + [H] | 95.4
dimethylamino: CC(CCN)CN(C)C | C[C](CCN)CN(C)C + [H] | 95.6
acetoxy: CC(=O)OCC(C)CCN | C[C](CCN)COC(C)=O + [H] | 95.8
isopropyl: CC(C)CC(C)CCN | C[C](CCN)CC(C)C + [H] | 95.8
benzyl: CC(CCN)CCc1ccccc1 | C[C](CCN)CCc1ccccc1 + [H] | 95.9
methoxy: COCC(C)CCN | COC[C](C)CCN + [H] | 96.0
trifluoromethyl: CC(CCN)CC(F)(F)F | C[C](CCN)CC(F)(F)F + [H] | 96.0
methyl: CCC(C)CCN | CC[C](C)CCN + [H] | 96.3
acetyl: CC(=O)CC(C)CCN | C[C](CCN)CC(C)=O + [H] | 96.3
cyclopropyl: CC(CCN)CC1CC1 | C[C](CCN)CC1CC1 + [H] | 96.3
fluoro: CC(CF)CCN | C[C](CF)CCN + [H] | 96.4
H: CC(C)CCN | C[C](C)CCN + [H] | 96.5
nitro: CC(CCN)C[N+](=O)[O-] | C[C](CCN)C[N+](=O)[O-] + [H] | 96.6
methoxycarbonyl: COC(=O)CC(C)CCN | COC(=O)C[C](C)CCN + [H] | 96.6
ethyl: CCCC(C)CCN | CCC[C](C)CCN + [H] | 96.6
phenyl: CC(CCN)Cc1ccccc1 | C[C](CCN)Cc1ccccc1 + [H] | 96.7
vinyl: C=CCC(C)CCN | C=CC[C](C)CCN + [H] | 96.7
amino: CC(CN)CCN | C[C](CN)CCN + [H] | 97.2
formyl: CC(CC=O)CCN | C[C](CC=O)CCN + [H] | 97.4
cyano: CC(CC#N)CCN | C[C](CC#N)CCN + [H] | 97.6
ethynyl: C#CCC(C)CCN | C#CC[C](C)CCN + [H] | 97.9
acetamido: CC(=O)NCC(C)CCN | C[C](CCN)CNC(C)=O + [H] | 99.0

methylthio: CSc1cscc1Br | CSc1cs[c]c1Br + [H] | 118.5
dimethylamino: CN(C)c1cscc1Br | CN(C)c1cs[c]c1Br + [H] | 118.7
tert-butyl: CC(C)(C)c1cscc1Br | CC(C)(C)c1cs[c]c1Br + [H] | 118.8
acetyl: CC(=O)c1cscc1Br | CC(=O)c1cs[c]c1Br + [H] | 119.0
carbamoyl: NC(=O)c1cscc1Br | NC(=O)c1cs[c]c1Br + [H] | 119.0
cyclopropyl: Brc1cscc1C1CC1 | Brc1[c]scc1C1CC1 + [H] | 119.0
phenyl: Brc1cscc1-c1ccccc1 | Brc1[c]scc1-c1ccccc1 + [H] | 119.1
aminomethyl: NCc1cscc1Br | NCc1cs[c]c1Br + [H] | 119.1
ethyl: CCc1cscc1Br | CCc1cs[c]c1Br + [H] | 119.1
methoxy: COc1cscc1Br | COc1cs[c]c1Br + [H] | 119.1
benzyl: Brc1cscc1Cc1ccccc1 | Brc1[c]scc1Cc1ccccc1 + [H] | 119.1
bromo: Brc1cscc1Br | Brc1[c]scc1Br + [H] | 119.2
isopropyl: CC(C)c1cscc1Br | CC(C)c1cs[c]c1Br + [H] | 119.2
methyl: Cc1cscc1Br | Cc1cs[c]c1Br + [H] | 119.2
amino: Nc1cscc1Br | Nc1cs[c]c1Br + [H] | 119.2
hydroxy: Oc1cscc1Br | Oc1cs[c]c1Br + [H] | 119.2
chloro: Clc1cscc1Br | Clc1cs[c]c1Br + [H] | 119.3
hydroxymethyl: OCc1cscc1Br | OCc1cs[c]c1Br + [H] | 119.3
acetoxy: CC(=O)Oc1cscc1Br | CC(=O)Oc1cs[c]c1Br + [H] | 119.3
acetamido: CC(=O)Nc1cscc1Br | CC(=O)Nc1cs[c]c1Br + [H] | 119.3
fluoro: Fc1cscc1Br | Fc1cs[c]c1Br + [H] | 119.4
methylsulfonyl: CS(=O)(=O)c1cscc1Br | CS(=O)(=O)c1cs[c]c1Br + [H] | 119.4
ethynyl: C#Cc1cscc1Br | C#Cc1cs[c]c1Br + [H] | 119.4
methoxycarbonyl: COC(=O)c1cscc1Br | COC(=O)c1cs[c]c1Br + [H] | 119.4
formyl: O=Cc1cscc1Br | O=Cc1cs[c]c1Br + [H] | 119.5
H: Brc1ccsc1 | Brc1[c]scc1 + [H] | 119.5
nitro: O=[N+]([O-])c1cscc1Br | O=[N+]([O-])c1cs[c]c1Br + [H] | 119.6
carboxy: O=C(O)c1cscc1Br | O=C(O)c1cs[c]c1Br + [H] | 119.7
trifluoromethyl: FC(F)(F)c1cscc1Br | FC(F)(F)c1cs[c]c1Br + [H] | 119.8
cyano: N#Cc1cscc1Br | N#Cc1cs[c]c1Br + [H] | 119.9

dimethylamino: CN(C)COC(=O)C(N)C1CC1 | CN(C)CO[C]=O + N[CH]C1CC1 | 83.3
amino: NCOC(=O)C(N)C1CC1 | NCO[C]=O + N[CH]C1CC1 | 83.9
methoxy: COCOC(=O)C(N)C1CC1 | COCO[C]=O + N[CH]C1CC1 | 84.5
methyl: CCOC(=O)C(N)C1CC1 | CCO[C]=O + N[CH]C1CC1 | 85.1
ethyl: CCCOC(=O)C(N)C1CC1 | CCCO[C]=O + N[CH]C1CC1 | 85.2
isopropyl: CC(C)COC(=O)C(N)C1CC1 | CC(C)CO[C]=O + N[CH]C1CC1 | 85.2
aminomethyl: NCCOC(=O)C(N)C1CC1 | NCCO[C]=O + N[CH]C1CC1 | 85.3
cyclopropyl: NC(C(=O)OCC1CC1)C1CC1 | N[CH]C1CC1 + O=[C]OCC1CC1 | 85.3
vinyl: C=CCOC(=O)C(N)C1CC1 | C=CCO[C]=O + N[CH]C1CC1 | 85.3
H: COC(=O)C(N)C1CC1 | CO[C]=O + N[CH]C1CC1 | 85.5
tert-butyl: CC(C)(C)COC(=O)C(N)C1CC1 | CC(C)(C)CO[C]=O + N[CH]C1CC1 | 85.5
fluoro: NC(C(=O)OCF)C1CC1 | N[CH]C1CC1 + O=[C]OCF | 85.6
hydroxymethyl: NC(C(=O)OCCO)C1CC1 | N[CH]C1CC1 + O=[C]OCCO | 85.6
acetoxy: CC(=O)OCOC(=O)C(N)C1CC1 | CC(=O)OCO[C]=O + N[CH]C1CC1 | 85.6
methylthio: CSCOC(=O)C(N)C1CC1 | CSCO[C]=O + N[CH]C1CC1 | 85.6
phenyl: NC(C(=O)OCc1ccccc1)C1CC1 | N[CH]C1CC1 + O=[C]OCc1ccccc1 | 85.6
benzyl: NC(C(=O)OCCc1ccccc1)C1CC1 | N[CH]C1CC1 + O=[C]OCCc1ccccc1 | 85.7
ethynyl: C#CCOC(=O)C(N)C1CC1 | C#CCO[C]=O + N[CH]C1CC1 | 85.9
chloro: NC(C(=O)OCCl)C1CC1 | N[CH]C1CC1 + O=[C]OCCl | 86.0
acetamido: CC(=O)NCOC(=O)C(N)C1CC1 | CC(=O)NCO[C]=O + N[CH]C1CC1 | 86.1
hydroxy: NC(C(=O)OCO)C1CC1 | N[CH]C1CC1 + O=[C]OCO | 86.4
mercapto: NC(C(=O)OCS)C1CC1 | N[CH]C1CC1 + O=[C]OCS | 86.4
bromo: NC(C(=O)OCBr)C1CC1 | N[CH]C1CC1 + O=[C]OCBr | 86.6
carbamoyl: NC(=O)COC(=O)C(N)C1CC1 | NC(=O)CO[C]=O + N[CH]C1CC1 | 86.7
acetyl: CC(=O)COC(=O)C(N)C1CC1 | CC(=O)CO[C]=O + N[CH]C1CC1 | 87.2
trifluoromethyl: NC(C(=O)OCC(F)(F)F)C1CC1 | N[CH]C1CC1 + O=[C]OCC(F)(F)F | 87.2
methoxycarbonyl: COC(=O)COC(=O)C(N)C1CC1 | COC(=O)CO[C]=O + N[CH]C1CC1 | 87.3
formyl: NC(C(=O)OCC=O)C1CC1 | N[CH]C1CC1 + O=[C]OCC=O | 87.3
carboxy: NC(C(=O)OCC(=O)O)C1CC1 | N[CH]C1CC1 + O=[C]OCC(=O)O | 87.4
cyano: N#CCOC(=O)C(N)C1CC1 | N#CCO[C]=O + N[CH]C1CC1 | 87.5
methylsulfonyl: CS(=O)(=O)COC(=O)C(N)C1CC1 | CS(=O)(=O)CO[C]=O + N[CH]C1CC1 | 87.7
nitro: NC(C(=O)OC[N+](=O)[O-])C1CC1 | N[CH]C1CC1 + O=[C]OC[N+](=O)[O-] | 89.3